Bond dissociation enthalpy by substituent (computed, isolated molecules, 298.15 K, ±0.6 kcal/mol)

substituent,molecule,product,bond dissociation enthalpy (kcal/mol)
formyl,CC(C)(C)c1cc2cccc(C=O)c2[nH]1,CC(C)(C)c1cc2[c]ccc(C=O)c2[nH]1 + [H],112.8
H,CC(C)(C)c1cc2ccccc2[nH]1,CC(C)(C)c1cc2[c]cccc2[nH]1 + [H],112.9
carbamoyl,CC(C)(C)c1cc2cccc(C(N)=O)c2[nH]1,CC(C)(C)c1cc2[c]ccc(C(N)=O)c2[nH]1 + [H],112.9
aminomethyl,CC(C)(C)c1cc2cccc(CN)c2[nH]1,CC(C)(C)c1cc2[c]ccc(CN)c2[nH]1 + [H],112.9
methylsulfonyl,CC(C)(C)c1cc2cccc(S(C)(=O)=O)c2[nH]1,CC(C)(C)c1cc2[c]ccc(S(C)(=O)=O)c2[nH]1 + [H],113.0
hydroxymethyl,CC(C)(C)c1cc2cccc(CO)c2[nH]1,CC(C)(C)c1cc2[c]ccc(CO)c2[nH]1 + [H],113.0
ethynyl,C#Cc1cccc2cc(C(C)(C)C)[nH]c12,C#Cc1cc[c]c2cc(C(C)(C)C)[nH]c12 + [H],113.1
vinyl,C=Cc1cccc2cc(C(C)(C)C)[nH]c12,C=Cc1cc[c]c2cc(C(C)(C)C)[nH]c12 + [H],113.1
trifluoromethyl,CC(C)(C)c1cc2cccc(C(F)(F)F)c2[nH]1,CC(C)(C)c1cc2[c]ccc(C(F)(F)F)c2[nH]1 + [H],113.2
dimethylamino,CN(C)c1cccc2cc(C(C)(C)C)[nH]c12,CN(C)c1cc[c]c2cc(C(C)(C)C)[nH]c12 + [H],113.4
bromo,CC(C)(C)c1cc2cccc(Br)c2[nH]1,CC(C)(C)c1cc2[c]ccc(Br)c2[nH]1 + [H],113.5
acetoxy,CC(=O)Oc1cccc2cc(C(C)(C)C)[nH]c12,CC(=O)Oc1cc[c]c2cc(C(C)(C)C)[nH]c12 + [H],113.6

substituent,molecule,product,bond dissociation enthalpy (kcal/mol)
dimethylamino,CC(=O)OC(c1ccccc1)N(C)C,CC(=O)OC(c1c[c]ccc1)N(C)C + [H],112.6
methyl,CC(=O)OC(C)c1ccccc1,CC(=O)OC(C)c1c[c]ccc1 + [H],112.6
4-fluorophenyl,CC(=O)OC(c1ccccc1)c1ccc(F)cc1,CC(=O)OC(c1c[c]ccc1)c1ccc(F)cc1 + [H],112.6
propynyl,CC#CC(OC(C)=O)c1ccccc1,CC#CC(OC(C)=O)c1c[c]ccc1 + [H],112.6
H,CC(=O)OCc1ccccc1,CC(=O)OCc1c[c]ccc1 + [H],112.7
methoxymethyl,COCC(OC(C)=O)c1ccccc1,COCC(OC(C)=O)c1c[c]ccc1 + [H],112.8
methoxycarbonyl,COC(=O)C(OC(C)=O)c1ccccc1,COC(=O)C(OC(C)=O)c1c[c]ccc1 + [H],112.8
fluoromethyl,CC(=O)OC(CF)c1ccccc1,CC(=O)OC(CF)c1c[c]ccc1 + [H],112.9